Computed isomers of C6H8O3S (isolated molecules, 298.15 K, machine-learned potential, ±0.8 kJ/mol)

| isomer | ΔH relative to the lowest isomer listed (kJ/mol) |
| --- | --- |
| CC(=O)[C@@H]1COC(=O)[C@@H]1S | 3 |
| CC(=O)[C@@H]1COC(=O)[C@H]1S | 0 |